Calculated proton affinities (isolated molecules, 298.15 K, ±0.02 eV)

CSc1cc2ccc(N)cc2o1:

ion formed	atom	proton affinity (eV)
CSc1cc2ccc([NH3+])cc2o1	N	9.267
C[SH+]c1cc2ccc(N)cc2o1	S	8.772

CC(=O)C1CC(S)CO1:

ion formed	atom	proton affinity (eV)
CC(=[OH+])C1CC(S)CO1	O	8.904
CC(=O)C1CC(S)C[OH+]1	O	8.854

SN1CCOCC1:

ion formed	atom	proton affinity (eV)
S[NH+]1CCOCC1	N	9.154
SN1CC[OH+]CC1	O	8.291
[SH2+]N1CCOCC1	S	8.182

CC(=O)c1cnc([N+](=O)[O-])cn1:

ion formed	atom	proton affinity (eV)
CC(=O)c1cnc([N+](=O)[O-])c[nH+]1	N	8.624
CC(=O)c1c[nH+]c([N+](=O)[O-])cn1	N	8.504
CC(=[OH+])c1cnc([N+](=O)[O-])cn1	O	8.303